## Calculated enthalpies of isomers (gas phase, 298.15 K)

### C12H17BFN3O3S (±1.3 kJ/mol)

isomer	ΔH relative to the lowest isomer listed (kJ/mol)
C[C@H](B(O)O)C(C)(C)[C@H]1S[C@@]1(F)C(=O)Nc1ccncn1	0
C[C@H](B(O)O)C(C)(C)[C@H]1S[C@]1(F)C(=O)Nc1ccncn1	0
C[C@H](B(O)O)C(C)(C)[C@@H]1S[C@@]1(F)C(=O)Nc1ccncn1	2
C[C@H](B(O)O)C(C)(C)[C@@H]1S[C@]1(F)C(=O)Nc1ccncn1	6

### C8H9N3O2S2 (±1 kJ/mol)

isomer	ΔH relative to the lowest isomer listed (kJ/mol)
CC(C)(/C=N/O)c1c(SC#N)noc1S	0
CC(C)(/C=N\O)c1c(SC#N)noc1S	9

### C7H15NO3S (±0.9 kJ/mol)

isomer	ΔH relative to the lowest isomer listed (kJ/mol)
CN(/C=C/CCO)CS(C)(=O)=O	0
CN(/C=C\CCO)CS(C)(=O)=O	9

### C10H14N2O4S (±3 kJ/mol)

isomer	ΔH relative to the lowest isomer listed (kJ/mol)
CC(=O)Oc1nc(C(C)C)cc(S(C)(=O)=O)n1	0
COC(=O)OCCCOc1c(C)ncnc1S	23
CC(=O)Oc1cc(S(C)(=O)=O)cc(N(C)C)n1	32